Relaxed molecules: calculated positions (Å); atoms in the order of the SMILES, hydrogens last

# C=CC[C@@H]1COC(=O)[C@@H]1[S@@](C)=O

24
C=CC[C@@H]1COC(=O)[C@@H]1[S@@](C)=O
C 1.706 -3.165 0.875
C 0.769 -2.641 0.087
C 0.036 -1.369 0.375
C 0.342 -0.292 -0.675
C 1.794 0.176 -0.583
O 1.803 1.194 0.440
C 0.578 1.742 0.555
O 0.331 2.633 1.317
C -0.366 1.038 -0.409
S -2.063 0.854 0.212
C -2.527 2.574 0.048
O -2.771 0.105 -0.854
H 2.202 -4.090 0.621
H 1.988 -2.685 1.804
H 0.504 -3.149 -0.835
H -1.038 -1.566 0.371
H 0.303 -1.004 1.370
H 0.108 -0.670 -1.667
H 2.142 0.622 -1.514
H 2.478 -0.606 -0.269
H -0.436 1.627 -1.328
H -2.437 2.858 -1.000
H -3.565 2.643 0.366
H -1.883 3.172 0.687

Angles: C1–C2–C3 124°, C2–C3–C4 112°, C3–C4–C5 111°, C3–C4–C9 114°, C5–C4–C9 99°, C4–C5–O6 105°, C5–O6–C7 110°, O6–C7–O8 123°, O6–C7–C9 109°, O8–C7–C9 128°, C4–C9–C7 103°, C4–C9–S10 114°, C7–C9–S10 114°, C9–S10–C11 97°, C9–S10–O12 105°, C11–S10–O12 107°

# C[Si](C)(C)C=C=Cc1ccco1

26
C[Si](C)(C)C=C=Cc1ccco1
C 1.471 -3.297 -1.051
Si 0.238 -1.943 -0.686
C 0.295 -0.624 -1.999
C -1.475 -2.672 -0.559
C 0.670 -1.156 0.957
C 0.942 0.118 1.033
C 1.191 1.411 1.021
C 0.179 2.435 1.162
C 0.254 3.796 1.155
C -1.084 4.274 1.318
C -1.865 3.172 1.414
O -1.115 2.041 1.319
H 1.238 -3.791 -1.997
H 1.465 -4.057 -0.269
H 2.483 -2.897 -1.123
H 0.021 -1.036 -2.971
H 1.294 -0.195 -2.083
H -0.396 0.187 -1.766
H -1.524 -3.435 0.219
H -1.769 -3.137 -1.501
H -2.208 -1.902 -0.319
H 0.670 -1.740 1.875
H 2.210 1.757 0.901
H 1.153 4.377 1.044
H -1.417 5.295 1.361
H -2.921 3.025 1.544

Angles: C1–Si2–C3 111°, C1–Si2–C4 110°, C1–Si2–C5 109°, C3–Si2–C4 111°, C3–Si2–C5 108°, C4–Si2–C5 108°, Si2–C5–C6 121°, C5–C6–C7 176°, C6–C7–C8 124°, C7–C8–C9 132°, C7–C8–O12 118°, C9–C8–O12 110°, C8–C9–C10 106°, C9–C10–C11 106°, C10–C11–O12 111°, C8–O12–C11 107°

# C=C/C=C/OCC(F)F

17
C=C/C=C/OCC(F)F
C 0.689 0.643 3.408
C -0.269 0.668 2.473
C -0.059 0.299 1.085
C -1.068 0.332 0.202
O -1.020 0.014 -1.115
C 0.231 -0.412 -1.601
C 0.043 -0.728 -3.061
F -0.710 -1.842 -3.208
F 1.260 -0.982 -3.604
H 1.697 0.335 3.165
H 0.484 0.924 4.429
H -1.271 0.979 2.749
H 0.936 -0.005 0.794
H -2.066 0.633 0.485
H 0.980 0.376 -1.500
H 0.574 -1.311 -1.083
H -0.431 0.079 -3.617

Angles: C1–C2–C3 124°, C2–C3–C4 121°, C3–C4–O5 127°, C4–O5–C6 116°, O5–C6–C7 107°, C6–C7–F8 110°, C6–C7–F9 108°, F8–C7–F9 108°

# NCSSCc1ccc(F)cc1

22
NCSSCc1ccc(F)cc1
N -0.642 -1.308 2.657
C 0.536 -1.204 1.852
S 0.804 -2.539 0.594
S -0.922 -2.493 -0.470
C -0.564 -1.291 -1.804
C -0.207 0.065 -1.289
C 1.123 0.480 -1.262
C 1.478 1.709 -0.713
C 0.479 2.513 -0.198
F 0.810 3.701 0.332
C -0.854 2.139 -0.216
C -1.188 0.908 -0.763
H -1.467 -1.253 2.072
H -0.672 -2.196 3.140
H 0.543 -0.252 1.330
H 1.429 -1.274 2.471
H 0.230 -1.701 -2.425
H -1.487 -1.272 -2.386
H 1.890 -0.169 -1.660
H 2.504 2.042 -0.682
H -1.602 2.802 0.195
H -2.223 0.593 -0.773

Angles: N1–C2–S3 117°, C2–S3–S4 103°, S3–S4–C5 103°, S4–C5–C6 113°, C5–C6–C7 120°, C5–C6–C12 121°, C7–C6–C12 119°, C6–C7–C8 121°, C7–C8–C9 118°, C8–C9–F10 119°, C8–C9–C11 122°, F10–C9–C11 119°, C9–C11–C12 118°, C6–C12–C11 121°

# C=CO[C@@H](/C=C\CC#N)CCl

21
C=CO[C@@H](/C=C\CC#N)CCl
C 2.045 -0.490 1.285
C 1.083 -1.014 2.041
O -0.265 -0.911 1.880
C -0.727 -0.121 0.791
C -0.566 -0.864 -0.501
C -0.214 -0.358 -1.681
C 0.110 1.086 -1.956
C 1.511 1.243 -2.357
N 2.623 1.341 -2.660
C -2.189 0.132 1.128
Cl -2.897 1.301 -0.013
H 1.870 0.086 0.390
H 3.068 -0.664 1.577
H 1.300 -1.606 2.917
H -0.195 0.833 0.788
H -0.782 -1.924 -0.430
H -0.140 -1.022 -2.532
H -0.518 1.462 -2.764
H -0.079 1.721 -1.093
H -2.270 0.555 2.123
H -2.768 -0.785 1.066

Angles: C1–C2–O3 128°, C2–O3–C4 117°, O3–C4–C5 110°, O3–C4–C10 104°, C5–C4–C10 112°, C4–C5–C6 127°, C5–C6–C7 126°, C6–C7–C8 111°, C7–C8–N9 179°, C4–C10–Cl11 110°

# C=CCCNC(=O)[C@@H](N)C(F)F

24
C=CCCNC(=O)[C@@H](N)C(F)F
C -0.611 2.195 -1.381
C -1.326 1.214 -1.932
C -2.120 0.215 -1.152
C -1.458 -1.166 -1.153
N -0.147 -1.132 -0.539
C -0.010 -1.075 0.794
O -0.927 -1.204 1.593
C 1.421 -0.857 1.286
N 2.308 -0.392 0.235
C 1.370 0.069 2.488
F 2.601 0.132 3.061
F 1.070 1.330 2.065
H -0.600 2.341 -0.308
H -0.033 2.880 -1.985
H -1.314 1.093 -3.012
H -3.123 0.115 -1.573
H -2.225 0.544 -0.118
H -2.073 -1.868 -0.595
H -1.344 -1.539 -2.171
H 0.676 -0.920 -1.078
H 1.776 -1.824 1.646
H 2.176 0.602 0.091
H 3.272 -0.526 0.505
H 0.639 -0.228 3.234

Angles: C1–C2–C3 124°, C2–C3–C4 112°, C3–C4–N5 112°, C4–N5–C6 121°, N5–C6–O7 125°, N5–C6–C8 115°, O7–C6–C8 120°, C6–C8–N9 113°, C6–C8–C10 108°, N9–C8–C10 113°, C8–C10–F11 109°, C8–C10–F12 109°, F11–C10–F12 107°